# Geometry, computed (isolated molecules, Å, at the energy minimum)

## C[Si](C)(C)[C@H](O)[C@H](O)CC(N)=O, C7H17NO3Si

Rotational constants (GHz): 1.272, 0.456, 0.405

29
C7H17NO3Si
C 3.1348 0.5296 -1.2872
Si 1.6121 0.4542 -0.2148
C 2.0052 -0.3541 1.4256
C 0.9587 2.1870 0.0381
C 0.3516 -0.6204 -1.1405
O -0.1281 0.1513 -2.2457
C -0.8169 -1.2059 -0.3662
O -1.5496 -1.9756 -1.3069
C -1.7058 -0.1359 0.2585
C -2.9140 -0.7189 0.9572
N -3.4538 0.0531 1.9298
O -3.3882 -1.8101 0.6737
H 3.5609 -0.4625 -1.4404
H 3.9036 1.1613 -0.8402
H 2.8844 0.9417 -2.2654
H 2.3633 -1.3756 1.2888
H 2.7851 0.2016 1.9487
H 1.1331 -0.3923 2.0805
H 0.2253 2.2534 0.8416
H 1.7789 2.8625 0.2871
H 0.4918 2.5451 -0.8799
H 0.9087 -1.4887 -1.5220
H -0.7525 -0.4165 -2.7102
H -0.4238 -1.8548 0.4258
H -2.3575 -2.2519 -0.8495
H -1.1340 0.4636 0.9680
H -2.0547 0.5346 -0.5299
H -3.1075 0.9730 2.1199
H -4.3111 -0.2487 2.3557

## C[Si](C)(C)[C@H](O)[C@@H](O)CC(N)=O, C7H17NO3Si

Rotational constants (GHz): 1.592, 0.387, 0.374

29
C7H17NO3Si
C -0.2988 -0.6382 3.3737
Si -0.9045 -0.1199 1.6845
C -2.0799 -1.3984 0.9933
C -1.7386 1.5434 1.8022
C 0.6310 -0.0022 0.5613
O 1.3882 1.1752 0.8883
C 0.3287 -0.0363 -0.9264
O -0.5069 1.0778 -1.1908
C 1.6029 0.0267 -1.7658
C 1.3086 0.0272 -3.2475
N 2.2332 -0.5671 -4.0365
O 0.3006 0.5372 -3.7200
H 0.1114 -1.6491 3.3589
H -1.1080 -0.6176 4.1051
H 0.4845 0.0375 3.7200
H -1.5937 -2.3678 0.8703
H -2.9323 -1.5407 1.6595
H -2.4636 -1.0852 0.0215
H -2.1077 1.8635 0.8289
H -1.0523 2.3035 2.1784
H -2.5807 1.4938 2.4949
H 1.2910 -0.8443 0.7931
H 0.8549 1.9178 0.5866
H -0.2007 -0.9703 -1.1562
H -0.5541 1.1494 -2.1568
H 2.1342 0.9484 -1.5224
H 2.2558 -0.8087 -1.5075
H 3.0818 -0.9398 -3.6585
H 2.1150 -0.5160 -5.0320

## COC(=O)c1ccc(CO)nn1, C7H8N2O3

Rotational constants (GHz): 2.818, 0.462, 0.399

20
C7H8N2O3
C 2.2970 2.9231 -1.8876
O 1.4576 1.8101 -1.5538
C 1.2401 1.6623 -0.2546
O 1.6922 2.3790 0.6057
C 0.3569 0.4960 0.0705
C 0.0545 0.2543 1.4167
C -0.7538 -0.8178 1.6903
C -1.2035 -1.5738 0.6018
C -2.0928 -2.7765 0.7804
O -2.4179 -3.3923 -0.4334
N -0.8789 -1.2872 -0.6515
N -0.0936 -0.2468 -0.9299
H 2.3725 2.9094 -2.9678
H 1.8468 3.8496 -1.5418
H 3.2752 2.8070 -1.4290
H 0.4584 0.9050 2.1770
H -1.0402 -1.0801 2.6991
H -3.0046 -2.4595 1.2964
H -1.5818 -3.4888 1.4358
H -1.9842 -2.8728 -1.1241

## COc1ccc(CO[P@](=O)(O)OC)cc1, C9H13O5P

Rotational constants (GHz): 1.250, 0.272, 0.255

28
C9H13O5P
C 1.4515 -3.7381 2.2770
O 0.1157 -3.3141 2.0798
C -0.1116 -2.4481 1.0605
C 0.8757 -1.9505 0.2149
C 0.5218 -1.0644 -0.8044
C -0.7975 -0.6705 -0.9892
C -1.1574 0.3278 -2.0476
O -1.3444 1.6543 -1.4954
P -0.0828 2.3660 -0.8837
O 1.1830 2.0690 -1.5477
O -0.0634 2.0382 0.6712
O -0.6018 3.8407 -0.8906
C 0.2703 4.8566 -0.3760
C -1.7759 -1.1794 -0.1288
C -1.4428 -2.0573 0.8846
H 1.8321 -4.2611 1.3982
H 2.1032 -2.8938 2.5074
H 1.4269 -4.4176 3.1217
H 1.9085 -2.2400 0.3295
H 1.2905 -0.6603 -1.4497
H -0.3847 0.3784 -2.8122
H -2.1131 0.0921 -2.5069
H 0.4744 1.2605 0.8503
H 1.2360 4.8090 -0.8741
H 0.3947 4.7299 0.6972
H -0.2108 5.8049 -0.5847
H -2.8067 -0.8745 -0.2538
H -2.1912 -2.4579 1.5526